A distorted molecule: calculated positions (Å) and forces (kcal/mol/Å, ±0.2); atoms in the order of the SMILES, hydrogens last

## O=C=C/C=C/S

Energy above the relaxed shape: 89.7 kcal/mol

Positions:
O1 -2.053 2.567 -0.940
C2 -1.345 1.367 -0.927
C3 -0.792 0.430 -0.917
C4 0.081 0.049 0.185
C5 0.764 -1.101 0.211
S6 1.836 -1.652 1.482
H7 -0.926 -0.209 -1.778
H8 0.164 0.744 1.012
H9 0.692 -1.808 -0.605
H10 1.696 -0.586 2.278

Forces:
O1 114.8 -193.8 2.9
C2 -422.7 710.3 -13.5
C3 290.2 -493.0 3.9
C4 16.4 -15.9 12.3
C5 -0.1 0.8 0.4
S6 -1.3 0.1 -2.1
H7 4.5 -9.7 -1.9
H8 -1.9 0.9 -2.3
H9 0.1 -0.1 0.1
H10 -0.2 0.4 0.1

Bond to hydrogen, length, relaxed length, force on H away from its neighbour:
C3–H7 1.081 1.081 6.7
C4–H8 1.083 1.083 -1.3
C5–H9 1.082 1.082 0.0
S6–H10 1.338 1.338 0.4